**Bond lengths and angles (calculated, gas phase, atoms numbered as in the SMILES, hydrogens last)**

CC/C=C\N=[N+]=[N-]:

bond    length (Å)
C1-C2   1.527
C2-C3   1.494
C3=C4   1.334
C4-N5   1.418
N5=N6   1.235
N6=N7   1.134
C1-H8   1.089
C1-H9   1.090
C1-H10  1.089
C2-H11  1.092
C2-H12  1.089
C3-H13  1.083
C4-H14  1.083

angle     value (degrees)
C1-C2-C3  111.8
C2-C3-C4  125.5
C3-C4-N5  121.1
C4-N5-N6  115.3
N5-N6-N7  173.4

N[C@@H](Br)CC[C@H]1CO1:

bond    length (Å)
N1-C2   1.405
C2-Br3  2.040
C2-C4   1.512
C4-C5   1.525
C5-C6   1.500
C6-C7   1.460
C7-O8   1.432
O8-C6   1.434
N1-H9   1.009
N1-H10  1.010
C2-H11  1.084
C4-H12  1.092
C4-H13  1.092
C5-H14  1.090
C5-H15  1.091
C6-H16  1.085
C7-H17  1.082
C7-H18  1.083

angle      value (degrees)
N1-C2-Br3  112.2
N1-C2-C4   111.8
Br3-C2-C4  108.6
C2-C4-C5   115.9
C4-C5-C6   112.5
C5-C6-C7   122.0
C5-C6-O8   115.6
C7-C6-O8   59.3
C6-C7-O8   59.4
C7-O8-C6   61.3

C=CO[C@@H]([SiH3])/C=C/OC(C)=O:

bond     length (Å)
C1=C2    1.333
C2-O3    1.359
O3-C4    1.434
C4-Si5   1.894
C4-C6    1.494
C6=C7    1.328
C7-O8    1.379
O8-C9    1.364
C9-C10   1.496
C9=O11   1.199
C1-H12   1.077
C1-H13   1.078
C2-H14   1.081
C4-H15   1.096
Si5-H16  1.474
Si5-H17  1.475
Si5-H18  1.474
C6-H19   1.083
C7-H20   1.080
C10-H21  1.088
C10-H22  1.088
C10-H23  1.084

angle       value (degrees)
C1-C2-O3    128.4
C2-O3-C4    117.3
O3-C4-Si5   105.0
O3-C4-C6    111.9
Si5-C4-C6   111.1
C4-C6-C7    122.5
C6-C7-O8    119.8
C7-O8-C9    116.8
O8-C9-C10   110.1
O8-C9-O11   123.6
C10-C9-O11  126.3

CNc1cc(C(=O)O)cc(N/C=C\c2cccnc2)c1C(C)=O:

bond     length (Å)
C1-N2    1.441
N2-C3    1.351
C3:C4    1.406
C4:C5    1.382
C5-C6    1.488
C6=O7    1.205
C6-O8    1.349
C5:C9    1.391
C9:C10   1.392
C10-N11  1.390
N11-C12  1.378
C12=C13  1.347
C13-C14  1.464
C14:C15  1.398
C15:C16  1.384
C16:C17  1.391
C17:N18  1.334
N18:C19  1.335
C10:C20  1.415
C20-C21  1.478
C21-C22  1.517
C21=O23  1.227
C20:C3   1.432
C19:C14  1.401
C1-H24   1.092
C1-H25   1.092
C1-H26   1.086
N2-H27   1.007
C4-H28   1.078
O8-H29   0.965
C9-H30   1.077
N11-H31  1.003
C12-H32  1.080
C13-H33  1.081
C15-H34  1.082
C16-H35  1.080
C17-H36  1.082
C19-H37  1.084
C22-H38  1.092
C22-H39  1.086
C22-H40  1.087

angle       value (degrees)
C1-N2-C3    123.2
N2-C3-C4    119.6
N2-C3-C20   121.4
C4-C3-C20   118.9
C3-C4-C5    120.3
C4-C5-C6    117.2
C4-C5-C9    121.8
C6-C5-C9    121.0
C5-C6-O7    124.8
C5-C6-O8    112.9
O7-C6-O8    122.2
C5-C9-C10   118.9
C9-C10-N11  118.8
C9-C10-C20  121.2

NS(=O)(=O)c1ccoc1CCc1nnc(/C=N\O)[nH]1:

bond     length (Å)
N1-S2    1.624
S2=O3    1.425
S2=O4    1.426
S2-C5    1.748
C5:C6    1.434
C6:C7    1.351
C7:O8    1.366
O8:C9    1.360
C9-C10   1.485
C10-C11  1.529
C11-C12  1.490
C12:N13  1.314
N13:N14  1.373
N14:C15  1.314
C15-C16  1.449
C16=N17  1.280
N17-O18  1.404
C15:N19  1.363
C9:C5    1.361
N19:C12  1.356
N1-H20   1.020
N1-H21   1.010
C6-H22   1.075
C7-H23   1.074
C10-H24  1.091
C10-H25  1.087
C11-H26  1.091
C11-H27  1.092
C16-H28  1.080
O18-H29  0.960
N19-H30  1.005

angle      value (degrees)
N1-S2-O3   106.9
N1-S2-O4   106.7
N1-S2-C5   106.8
O3-S2-O4   122.1
O3-S2-C5   106.6
O4-S2-C5   106.9
S2-C5-C6   125.8
S2-C5-C9   127.0
C6-C5-C9   107.2
C5-C6-C7   105.5
C6-C7-O8   110.7
C7-O8-C9   107.4
O8-C9-C10  116.6
O8-C9-C5   109.3